Geometry (computed, isolated molecules, Å, at the energy minimum)

23
C8H12FNO
H 1.1565 1.8022 -0.6055
H 3.0100 0.5369 0.4633
C 2.3806 -0.3513 0.4158
C 1.9901 0.3741 -2.0392
C 1.5313 -0.3491 -0.8031
O -3.5752 -0.2973 0.7777
H -0.7493 1.2702 -2.6970
C -2.4253 -0.3202 1.1684
H -1.0322 -0.5254 2.8244
H 2.9972 -1.2438 0.5007
N -1.3721 0.0916 0.3888
H -2.0900 -1.9124 2.5269
H -2.5682 0.5213 -1.2486
C -1.5410 0.5311 -0.9183
C 0.8768 0.9494 -1.2159
H 2.9494 0.8700 -2.0106
C -2.0370 -0.8245 2.5345
H -0.4430 0.0493 0.7759
F 1.5522 -0.3276 1.5516
H 1.7323 -0.0728 -2.9872
C -0.5266 0.9296 -1.6960
H 0.9429 -1.2425 -0.9646
H -2.7593 -0.4588 3.2583
SMILES: CC(=O)N/C=C\[C@@H]1C[C@H]1CF

21
C7H11NO2
O 1.9797 -1.9883 2.0559
H -2.9420 -0.2943 -1.8438
H 3.7056 -0.7276 0.2682
H 0.7513 0.3548 0.3440
C -2.4646 0.6156 -1.5114
H -2.5455 -1.1986 0.8341
C -0.9689 0.6541 -1.5031
H -0.4067 -2.0150 1.7059
H -2.9762 1.5351 -1.7516
C -0.4822 -1.1218 1.1057
H -0.3254 2.0292 -2.6960
H 3.7707 -0.0745 1.9000
N 0.7379 -0.4881 0.8926
H -1.7164 1.5195 0.3349
H -0.4434 -0.2385 -1.8219
C -1.6361 -0.6586 0.6119
O -0.2998 1.8585 -1.7524
C -1.7056 0.5785 -0.2036
H 2.9024 0.8103 0.6243
C 3.1436 -0.1743 1.0189
C 1.9217 -0.9762 1.3871
SMILES: CC(=O)N/C=C\[C@@H]1C[C@H]1O

24
C8H10F3NO2
H -2.6617 -2.1715 3.5211
C -2.8750 -2.4311 2.4854
H 1.2485 -0.0420 -3.0185
H -0.4017 1.9844 -1.3496
C -0.0498 -0.0197 -0.6109
H 0.7162 1.6124 -3.5859
N -1.5204 -1.1705 0.9090
C 3.2182 1.1132 0.1048
H -3.9154 -2.7354 2.4230
C 0.2944 1.1597 -1.4214
C 0.9847 0.9727 -2.7603
C -2.6830 -1.2014 1.6355
H 1.9909 2.6114 -1.6354
C 1.7305 1.5636 -1.6235
H -2.2320 -3.2578 2.1907
H -1.8850 0.7260 0.1612
F 3.7641 2.3339 0.0732
F 4.1500 0.2508 0.4696
F 2.2754 1.1394 1.0480
O -3.4878 -0.2920 1.6097
H 0.6444 -0.8525 -0.6199
O 2.7501 0.7345 -1.0955
H -0.8911 -1.9507 0.9694
C -1.1645 -0.0774 0.1205
SMILES: CC(=O)N/C=C/[C@@H]1C[C@@H]1OC(F)(F)F